# Conformers (computed, isolated molecules, atoms numbered as in the SMILES, hydrogens last, ±0.4 kJ/mol)

## C=CO[C@@H](S)/C=C\OC(F)(F)F

conformer	shape	ΔE (kJ/mol)
1	C1-C2-O3-C4 2°; C2-O3-C4-S5 80°; O3-C4-S5-H17 -62°; O3-C4-C6-C7 138°; C6-C7-O8-C9 -174°	0.0
2	C1-C2-O3-C4 2°; C2-O3-C4-S5 163°; O3-C4-S5-H17 -63°; O3-C4-C6-C7 132°; C6-C7-O8-C9 177°	2.3
3	C1-C2-O3-C4 176°; C2-O3-C4-S5 68°; O3-C4-S5-H17 66°; O3-C4-C6-C7 138°; C6-C7-O8-C9 -173°	3.6
4	C1-C2-O3-C4 -157°; C2-O3-C4-S5 76°; O3-C4-S5-H17 -66°; O3-C4-C6-C7 138°; C6-C7-O8-C9 -176°	5.8
5	C1-C2-O3-C4 1°; C2-O3-C4-S5 161°; O3-C4-S5-H17 177°; O3-C4-C6-C7 133°; C6-C7-O8-C9 -178°	6.3

## CC(C)Oc1c(Cl)nnc(NO)c1NS(=O)(=O)c1ncon1

conformer	shape	ΔE (kJ/mol)
1	C1-C2-O4-C5 -158°; C2-O4-C5-C6 76°; N9-C10-N11-O12 -117°; C10-N11-O12-H31 -118°; C10-C13-N14-S15 39°; hydrogen bond O12-H···O17 1.88 Å	0.0
2	C1-C2-O4-C5 162°; C2-O4-C5-C6 -76°; N9-C10-N11-O12 111°; C10-N11-O12-H31 117°; C10-C13-N14-S15 -30°; hydrogen bond O12-H···O16 1.86 Å	0.2
3	C1-C2-O4-C5 162°; C2-O4-C5-C6 -69°; N9-C10-N11-O12 -106°; C10-N11-O12-H31 -112°; C10-C13-N14-S15 70°; hydrogen bond O12-H···N19 1.98 Å	0.2
4	C1-C2-O4-C5 83°; C2-O4-C5-C6 71°; N9-C10-N11-O12 6°; C10-N11-O12-H31 1°; C10-C13-N14-S15 -10°; hydrogen bond N11-H···O16 2.02 Å; hydrogen bond O12-H···N9 1.86 Å	1.3
5	C1-C2-O4-C5 -73°; C2-O4-C5-C6 101°; N9-C10-N11-O12 114°; C10-N11-O12-H31 118°; C10-C13-N14-S15 -43°; hydrogen bond O12-H···O17 1.90 Å	6.8

## Sc1ccc2ccc(Br)nc2c1

conformer	shape	ΔE (kJ/mol)
1	H13-S1-C2-C3 180°	0.0
2	H13-S1-C2-C3 2°	1.4